Enthalpies of isomers (calculated, gas phase, 298.15 K)

C3H7NS (±0.6 kJ/mol):

isomer: ΔH relative to the lowest isomer listed (kJ/mol)
C[C@@H]1N[C@@H]1S: 7
C[C@@H]1N[C@H]1S: 0

C8H13N5O2S (±1.1 kJ/mol):

O=[N+]([O-])[C@@H]1CCCC[C@@H]1SCn1cnnn1: 5
O=[N+]([O-])[C@@H]1CCCC[C@H]1SCn1cnnn1: 0

C11H13ClSi (±1 kJ/mol):

[SiH3]/C=C(/c1ccc(Cl)cc1)C1CC1: 2
[SiH3]/C=C(\c1ccc(Cl)cc1)C1CC1: 0

C10H12O2S (±2 kJ/mol):

CCC(=O)/C=C/[C@@H](O)c1cccs1: 123
CCc1ccc(C(=O)OC)cc1S: 0

C14H25N5O3 (±1.3 kJ/mol):

CNC1(C(=O)[C@@]23CCC[C@H]2CC[C@@](NN)([N+](=O)[O-])N3)CCC1: 23
CNC1(C(=O)[C@@]23CCC[C@H]2CC[C@](NN)([N+](=O)[O-])N3)CCC1: 14
CNC1(C(=O)[C@@]23CCC[C@@H]2CC[C@@](NN)([N+](=O)[O-])N3)CCC1: 1
CNC1(C(=O)[C@@]23CCC[C@@H]2CC[C@](NN)([N+](=O)[O-])N3)CCC1: 0

C8H16F3N3 (±1 kJ/mol):

CN[C@@H]1CCCN(C(F)(F)F)[C@H]1CN: 6
CN[C@@H]1CCCN(C(F)(F)F)[C@@H]1CN: 0